Geometry, computed (isolated molecules, Å, at the energy minimum)

C=C[C@]12CSCC[C@H]1[C@H](S)CC[C@@]2(Br)NN, C11H19BrN2S2:

Rotational constants (GHz): 0.408, 0.310, 0.261

35
C=C[C@]12CSCC[C@H]1[C@H](S)CC[C@@]2(Br)NN
C 3.137 -0.867 -0.075
C 1.833 -1.046 0.129
C 0.712 -0.141 -0.344
C 1.224 0.821 -1.437
S 2.067 2.278 -0.784
C 0.616 3.051 -0.007
C -0.429 2.022 0.439
C 0.218 0.706 0.892
C -0.682 -0.034 1.898
S 0.219 -1.099 3.085
C -1.741 -0.914 1.239
C -1.115 -1.847 0.208
C -0.462 -1.018 -0.886
Br 0.340 -2.387 -2.202
N -1.441 -0.255 -1.576
N -2.542 -0.947 -2.139
H 3.845 -1.571 0.340
H 3.546 -0.042 -0.638
H 1.533 -1.888 0.735
H 1.924 0.304 -2.090
H 0.427 1.203 -2.067
H 0.176 3.775 -0.691
H 1.008 3.594 0.852
H -1.144 1.832 -0.359
H -0.993 2.455 1.268
H 1.133 0.981 1.420
H -1.183 0.722 2.501
H 1.225 -0.253 3.333
H -2.476 -0.268 0.755
H -2.265 -1.494 2.000
H -0.374 -2.491 0.673
H -1.864 -2.502 -0.231
H -1.035 0.288 -2.319
H -2.223 -1.840 -2.512
H -3.213 -1.130 -1.406

C=C[C@]12CSCC[C@H]1[C@@H](S)CC[C@@]2(Br)NN, C11H19BrN2S2:

Rotational constants (GHz): 0.505, 0.295, 0.253

35
C=C[C@]12CSCC[C@H]1[C@@H](S)CC[C@@]2(Br)NN
C -0.538 -2.598 -1.441
C -0.819 -1.319 -1.195
C -0.104 -0.405 -0.216
C 0.695 -1.218 0.818
S -0.327 -2.094 2.051
C -2.004 -1.683 1.522
C -2.213 -0.190 1.304
C -1.143 0.536 0.448
C -0.559 1.744 1.201
S 0.282 1.435 2.807
C 0.403 2.534 0.323
C 1.485 1.644 -0.264
C 0.934 0.447 -1.016
Br -0.097 1.340 -2.654
N 1.927 -0.377 -1.547
N 2.912 0.185 -2.390
H -1.098 -3.141 -2.189
H 0.221 -3.149 -0.902
H -1.610 -0.843 -1.762
H 1.352 -0.558 1.378
H 1.316 -1.953 0.317
H -2.257 -2.258 0.636
H -2.636 -2.030 2.338
H -3.192 -0.053 0.843
H -2.259 0.294 2.280
H -1.664 0.998 -0.396
H -1.411 2.382 1.443
H -0.152 0.185 3.036
H 0.868 3.332 0.903
H -0.161 3.003 -0.483
H 2.121 2.222 -0.932
H 2.116 1.253 0.539
H 1.536 -1.192 -1.998
H 2.477 0.883 -2.991
H 3.601 0.643 -1.812

C#Cc1cccc(C(=O)O)c1OCn1ncnn1, C11H8N4O3:

Rotational constants (GHz): 0.765, 0.343, 0.270

26
C#Cc1cccc(C(=O)O)c1OCn1ncnn1
C -2.103 -1.068 -2.276
C -1.392 -1.174 -1.307
C -0.566 -1.293 -0.149
C -0.921 -2.156 0.890
C -0.111 -2.288 2.007
C 1.072 -1.569 2.090
C 1.446 -0.689 1.072
C 2.724 0.058 1.186
O 3.008 1.078 0.609
O 3.577 -0.533 2.047
C 0.614 -0.542 -0.046
O 0.971 0.241 -1.111
C 0.701 1.615 -0.997
N -0.696 1.910 -1.232
N -1.611 1.893 -0.269
C -2.713 2.119 -0.963
N -2.479 2.268 -2.286
N -1.189 2.126 -2.439
H -2.718 -0.951 -3.134
H -1.838 -2.721 0.802
H -0.394 -2.958 2.805
H 1.722 -1.683 2.943
H 4.359 0.032 2.069
H 0.955 1.998 -0.015
H 1.271 2.106 -1.776
H -3.689 2.182 -0.519